# Dissociation curves of CO[SiH2]C(F)F and c1ccccc1, Si···C, calculated (isolated molecules, molecules kept rigid in the shapes that they have in contact, zero with the same shapes far apart, from a machine-learned potential, ±0.1 kcal/mol)

distance (Å): energy (kcal/mol)
3.29: -2.4
3.49: -4.4
3.69: -4.8
3.89: -4.6
4.09: -4.0
4.39: -3.1
4.69: -2.3
5.19: -1.4
5.69: -0.9
6.69: -0.4
7.69: -0.2
9.69: -0.1